Electron affinities of radicals (calculated, isolated molecules, 298.15 K, ±0.7 kcal/mol)

radical,anion,electron affinity (kcal/mol)
NNc1ccc(C(=O)NC2CC[N]C3CC3C2)nc1Cl,NNc1ccc(C(=O)NC2CC[N-]C3CC3C2)nc1Cl,25.2
[NH]Nc1ccc(C(=O)NC2CCNC3CC3C2)nc1Cl,[NH-]Nc1ccc(C(=O)NC2CCNC3CC3C2)nc1Cl,32.9
N[N]c1ccc(C(=O)NC2CCNC3CC3C2)nc1Cl,N[N-]c1ccc(C(=O)NC2CCNC3CC3C2)nc1Cl,51.4
NNc1ccc(C(=O)[N]C2CCNC3CC3C2)nc1Cl,NNc1ccc(C(=O)[N-]C2CCNC3CC3C2)nc1Cl,69.0